Relaxed molecules, computed positions (nm). Atoms in the order of the SMILES, hydrogens last

## CP(C)c1cc(C=O)[nH]n1

Positions:
C1 -0.0439 -0.0577 0.2625
P2 -0.1157 0.0591 0.1403
C3 -0.2565 -0.0434 0.0817
C4 -0.0002 0.0309 0.0021
C5 0.0699 0.1291 -0.0708
C6 0.1440 0.0587 -0.1641
C7 0.2365 0.1005 -0.2686
O8 0.2927 0.0216 -0.3417
N9 0.1160 -0.0719 -0.1432
N10 0.0296 -0.0918 -0.0440
H11 -0.0290 -0.1565 0.2191
H12 -0.1110 -0.0650 0.3479
H13 0.0519 -0.0193 0.2976
H14 -0.3031 0.0045 -0.0042
H15 -0.3305 -0.0503 0.1613
H16 -0.2236 -0.1435 0.0535
H17 0.0663 0.2358 -0.0571
H18 0.2527 0.2089 -0.2775
H19 0.1539 -0.1496 -0.1948

Angles: C1–P2–C3 99°, C1–P2–C4 99°, C3–P2–C4 99°, P2–C4–C5 127°, P2–C4–N10 123°, C5–C4–N10 110°, C4–C5–C6 105°, C5–C6–C7 133°, C5–C6–N9 106°, C7–C6–N9 121°, C6–C7–O8 123°, C6–N9–N10 113°, C4–N10–N9 105°

## Nc1ccc(CC(=O)O/N=C/CF)cc1

Positions:
N1 0.4578 -0.0248 -0.0098
C2 0.3261 0.0056 -0.0449
C3 0.2764 0.1350 -0.0283
C4 0.1476 0.1667 -0.0689
C5 0.0651 0.0708 -0.1275
C6 -0.0758 0.1058 -0.1686
C7 -0.1632 0.1193 -0.0465
O8 -0.1869 0.2199 0.0129
O9 -0.2091 -0.0055 -0.0110
N10 -0.2819 -0.0039 0.1095
C11 -0.3204 -0.1221 0.1363
C12 -0.4025 -0.1415 0.2592
F13 -0.3448 -0.2406 0.3368
C14 0.1151 -0.0581 -0.1437
C15 0.2439 -0.0907 -0.1033
H16 0.4738 -0.1221 0.0106
H17 0.4961 0.0342 0.0622
H18 0.3392 0.2110 0.0163
H19 0.1104 0.2674 -0.0543
H20 -0.0786 0.2015 -0.2202
H21 -0.1161 0.0286 -0.2339
H22 -0.2960 -0.2073 0.0735
H23 -0.5032 -0.1745 0.2335
H24 -0.4068 -0.0492 0.3165
H25 0.0526 -0.1343 -0.1884
H26 0.2811 -0.1914 -0.1179

Angles: N1–C2–C3 121°, N1–C2–C15 121°, C3–C2–C15 119°, C2–C3–C4 121°, C3–C4–C5 121°, C4–C5–C6 120°, C4–C5–C14 118°, C6–C5–C14 121°, C5–C6–C7 110°, C6–C7–O8 126°, C6–C7–O9 109°, O8–C7–O9 125°, C7–O9–N10 113°, O9–N10–C11 109°, N10–C11–C12 117°, C11–C12–F13 109°, C5–C14–C15 121°, C2–C15–C14 120°